Reaction energies (computed, isolated molecules, 298.15 K, machine-learned potential, ±0.7 kcal/mol):

reaction: ΔH (kcal/mol)
- C#CCNC(=O)c1cccc(CO)c1 + chlorine (ClCl) → C#CCNC(=O)c1cccc(C(O)Cl)c1 + hydrogen chloride (Cl): -32.9
- CCc1cccc2cc(C=O)[nH]c12 + methanol (CO) → CCc1cccc2cc(C(O)OC)[nH]c12: -6.6
- FC(=CC1CCC1)C1CC1 + bromine (BrBr) → FC(Br)(C1CC1)C(Br)C1CCC1: -27.5
- carboxymethyloxirane (O=C(O)CC1CO1) + methylamine (CN) → CNC(=O)CC1CO1 + water (O): -8.4
- CC(=O)Nc1cnnnc1 + nitric acid (O[N+](=O)[O-]) → CC(=O)Nc1cnnnc1[N+](=O)[O-] + water (O): -25.4
- COCNS(=O)(=O)CBr + chlorine (ClCl) → O=S(=O)(CBr)NCOCCl + hydrogen chloride (Cl): -28.3